## Calculated tautomers (isolated molecules, 298.15 K, ±0.4 kcal/mol)

| tautomer A | tautomer B | ΔH (A to B) (kcal/mol) | ΔG (A to B) (kcal/mol) |
| --- | --- | --- | --- |
| CSC1CN1C(N)=O | CSC1CN1C(=N)O | 15.4 | 15.4 |
| NNc1nnno1 | NN=c1nn[nH]o1 | 26.2 | 26.6 |
| NNc1nnno1 | NN=c1[nH]nno1 | 10.9 | 10.6 |
| NNc1nnno1 | N=NC1=NNNO1 | 46.5 | 46.8 |
| O=C(O)C(=O)C1CO1 | O=C(O)C(O)=C1CO1 | 10.7 | 10.8 |
| C=CCNC(=O)OCS | C=CCN=C(O)OCS | 21.3 | 20.8 |
| O=CC(O)C(O)C(=O)O | O=CC(=O)C(O)C(O)O | 17.2 | 16.3 |
| O=CC(O)C(O)C(=O)O | O=C(O)C(O)=C(O)CO | 1.8 | 1.2 |
| O=CC(O)C(O)C(=O)O | O=CC(O)C(=O)C(O)O | 16.9 | 16.2 |
| O=CC(O)C(O)C(=O)O | O=C(O)C(O)C(=O)CO | -3.2 | -3.0 |
| C#CCCCC(C)=O | C#CCCC=C(C)O | 10.4 | 11.0 |
| C#CCCCC(C)=O | C#CCCCC(=C)O | 12.0 | 12.6 |
| O=CC=CS | OC=CC=S | -0.1 | 0.4 |
| O=CC=CS | O=CCC=S | 7.1 | 6.0 |
| CC(=O)CCC(O)(O)O | C=C(O)CCC(O)(O)O | 13.4 | 14.8 |
| CC(=O)CCC(O)(O)O | CC(O)=CCC(O)(O)O | 10.0 | 10.7 |